## Enthalpies of isomers (computed, gas phase, 298.15 K)

### C5H9OPS (±0.8 kJ/mol)

isomer	ΔH relative to the lowest isomer listed (kJ/mol)
C#CCC[P@@H][S@@](C)=O	0
C#CCC[P@@H][S@](C)=O	1

### C8H7BrO2 (±2 kJ/mol)

isomer	ΔH relative to the lowest isomer listed (kJ/mol)
COC(=O)c1cccc(Br)c1	0
O=C(CO)c1cccc(Br)c1	39
O=Cc1cccc(OCBr)c1	78

### C11H20N6Si (±3 kJ/mol)

isomer	ΔH relative to the lowest isomer listed (kJ/mol)
CNC[Si@@](C)(CNN)c1nncc2[nH]c(C)cc12	0
C[Si](C)(C)N1CCC[C@@H](/N=N/c2cnnnc2)C1	24